Computed effects of one substituent (isolated molecules, 298.15 K, ±4 kJ/mol)

Deprotonation enthalpy:

| substituent | molecule | product | deprotonation enthalpy (kJ/mol) |
| --- | --- | --- | --- |
| carboxy | O=C(O)CSC[N+](=O)[O-] | O=C(O)[CH-]SC[N+](=O)[O-] | 1437 |
| carbamoyl | NC(=O)CSC[N+](=O)[O-] | NC(=O)[CH-]SC[N+](=O)[O-] | 1456 |
| methylsulfonyl | CS(=O)(=O)CSC[N+](=O)[O-] | CS(=O)(=O)[CH-]SC[N+](=O)[O-] | 1431 |
| cyano | N#CCSC[N+](=O)[O-] | N#C[CH-]SC[N+](=O)[O-] | 1434 |
| methoxycarbonyl | COC(=O)CSC[N+](=O)[O-] | COC(=O)[CH-]SC[N+](=O)[O-] | 1449 |
| formyl | O=CCSC[N+](=O)[O-] | O=C[CH-]SC[N+](=O)[O-] | 1421 |
| acetyl | CC(=O)CSC[N+](=O)[O-] | CC(=O)[CH-]SC[N+](=O)[O-] | 1434 |

Hydration of the carbonyl group with O:

| substituent | molecule | product | reaction enthalpy (kJ/mol) |
| --- | --- | --- | --- |
| carbamoyl | CC(=O)Nc1cccc(C(=O)CC(N)=O)c1 | CC(=O)Nc1cccc(C(O)(O)CC(N)=O)c1 | -26 |
| hydroxymethyl | CC(=O)Nc1cccc(C(=O)CCO)c1 | CC(=O)Nc1cccc(C(O)(O)CCO)c1 | -15 |
| acetoxy | CC(=O)Nc1cccc(C(=O)COC(C)=O)c1 | CC(=O)Nc1cccc(C(O)(O)COC(C)=O)c1 | -18 |
| tert-butyl | CC(=O)Nc1cccc(C(=O)CC(C)(C)C)c1 | CC(=O)Nc1cccc(C(O)(O)CC(C)(C)C)c1 | -5 |
| H | CC(=O)Nc1cccc(C(C)=O)c1 | CC(=O)Nc1cccc(C(C)(O)O)c1 | -12 |
| dimethylamino | CC(=O)Nc1cccc(C(=O)CN(C)C)c1 | CC(=O)Nc1cccc(C(O)(O)CN(C)C)c1 | -28 |
| carboxy | CC(=O)Nc1cccc(C(=O)CC(=O)O)c1 | CC(=O)Nc1cccc(C(O)(O)CC(=O)O)c1 | -29 |
| methyl | CCC(=O)c1cccc(NC(C)=O)c1 | CCC(O)(O)c1cccc(NC(C)=O)c1 | -11 |
| chloro | CC(=O)Nc1cccc(C(=O)CCl)c1 | CC(=O)Nc1cccc(C(O)(O)CCl)c1 | -29 |
| methylsulfonyl | CC(=O)Nc1cccc(C(=O)CS(C)(=O)=O)c1 | CC(=O)Nc1cccc(C(O)(O)CS(C)(=O)=O)c1 | -29 |
| mercapto | CC(=O)Nc1cccc(C(=O)CS)c1 | CC(=O)Nc1cccc(C(O)(O)CS)c1 | -30 |
| vinyl | C=CCC(=O)c1cccc(NC(C)=O)c1 | C=CCC(O)(O)c1cccc(NC(C)=O)c1 | -20 |
| cyclopropyl | CC(=O)Nc1cccc(C(=O)CC2CC2)c1 | CC(=O)Nc1cccc(C(O)(O)CC2CC2)c1 | -17 |
| amino | CC(=O)Nc1cccc(C(=O)CN)c1 | CC(=O)Nc1cccc(C(O)(O)CN)c1 | -29 |
| methoxycarbonyl | COC(=O)CC(=O)c1cccc(NC(C)=O)c1 | COC(=O)CC(O)(O)c1cccc(NC(C)=O)c1 | -29 |
| isopropyl | CC(=O)Nc1cccc(C(=O)CC(C)C)c1 | CC(=O)Nc1cccc(C(O)(O)CC(C)C)c1 | -8 |
| bromo | CC(=O)Nc1cccc(C(=O)CBr)c1 | CC(=O)Nc1cccc(C(O)(O)CBr)c1 | -25 |
| ethynyl | C#CCC(=O)c1cccc(NC(C)=O)c1 | C#CCC(O)(O)c1cccc(NC(C)=O)c1 | -23 |
| methoxy | COCC(=O)c1cccc(NC(C)=O)c1 | COCC(O)(O)c1cccc(NC(C)=O)c1 | -28 |
| ethyl | CCCC(=O)c1cccc(NC(C)=O)c1 | CCCC(O)(O)c1cccc(NC(C)=O)c1 | -10 |
| methylthio | CSCC(=O)c1cccc(NC(C)=O)c1 | CSCC(O)(O)c1cccc(NC(C)=O)c1 | -22 |
| fluoro | CC(=O)Nc1cccc(C(=O)CF)c1 | CC(=O)Nc1cccc(C(O)(O)CF)c1 | -31 |
| acetamido | CC(=O)NCC(=O)c1cccc(NC(C)=O)c1 | CC(=O)NCC(O)(O)c1cccc(NC(C)=O)c1 | -23 |
| cyano | CC(=O)Nc1cccc(C(=O)CC#N)c1 | CC(=O)Nc1cccc(C(O)(O)CC#N)c1 | -24 |
| nitro | CC(=O)Nc1cccc(C(=O)C[N+](=O)[O-])c1 | CC(=O)Nc1cccc(C(O)(O)C[N+](=O)[O-])c1 | -32 |
| hydroxy | CC(=O)Nc1cccc(C(=O)CO)c1 | CC(=O)Nc1cccc(C(O)(O)CO)c1 | -18 |
| aminomethyl | CC(=O)Nc1cccc(C(=O)CCN)c1 | CC(=O)Nc1cccc(C(O)(O)CCN)c1 | -25 |
| trifluoromethyl | CC(=O)Nc1cccc(C(=O)CC(F)(F)F)c1 | CC(=O)Nc1cccc(C(O)(O)CC(F)(F)F)c1 | -18 |

Hydrolysis of the C(=O)-O bond with O:

| substituent | molecule | product | reaction enthalpy (kJ/mol) |
| --- | --- | --- | --- |
| fluoro | O=C(OCCc1ccccc1)c1cccc(F)c1 | O=C(O)c1cccc(F)c1 + OCCc1ccccc1 | 18 |
| bromo | O=C(OCCc1ccccc1)c1cccc(Br)c1 | O=C(O)c1cccc(Br)c1 + OCCc1ccccc1 | 18 |
| methyl | Cc1cccc(C(=O)OCCc2ccccc2)c1 | Cc1cccc(C(=O)O)c1 + OCCc1ccccc1 | 17 |
| amino | Nc1cccc(C(=O)OCCc2ccccc2)c1 | Nc1cccc(C(=O)O)c1 + OCCc1ccccc1 | 17 |
| H | O=C(OCCc1ccccc1)c1ccccc1 | O=C(O)c1ccccc1 + OCCc1ccccc1 | 17 |
| chloro | O=C(OCCc1ccccc1)c1cccc(Cl)c1 | O=C(O)c1cccc(Cl)c1 + OCCc1ccccc1 | 18 |
| hydroxy | O=C(OCCc1ccccc1)c1cccc(O)c1 | O=C(O)c1cccc(O)c1 + OCCc1ccccc1 | 17 |
| mercapto | O=C(OCCc1ccccc1)c1cccc(S)c1 | O=C(O)c1cccc(S)c1 + OCCc1ccccc1 | 18 |